Computed bond dissociation enthalpies of OCc1ccc2nc(Cc3ccccc3)[nH]c2c1 (gas phase, 298.15 K, from a machine-learned potential, ±0.03 eV):

bond: radicals formed, bond dissociation enthalpy (eV)
C-O: hydroxyl radical ([OH]) + [CH2]c1ccc2nc(Cc3ccccc3)[nH]c2c1, 3.519
C-C: [CH2]O + [c]1ccc2nc(Cc3ccccc3)[nH]c2c1, 4.319
C-C: OCc1ccc2n[c][nH]c2c1 + benzyl radical ([CH2]c1ccccc1), 4.242
C-C: [CH2]c1nc2ccc(CO)cc2[nH]1 + phenyl radical ([c]1ccccc1), 3.987
O-H: [O]Cc1ccc2nc(Cc3ccccc3)[nH]c2c1 + hydrogen atom ([H]), 4.536
C-H: O[CH]c1ccc2nc(Cc3ccccc3)[nH]c2c1 + hydrogen atom ([H]), 3.605
C-H: OCc1[c]cc2nc(Cc3ccccc3)[nH]c2c1 + hydrogen atom ([H]), 4.900
C-H: OCc1c[c]c2nc(Cc3ccccc3)[nH]c2c1 + hydrogen atom ([H]), 4.960
C-H: OCc1ccc2nc([CH]c3ccccc3)[nH]c2c1 + hydrogen atom ([H]), 3.518
C-H: OCc1ccc2nc(Cc3[c]cccc3)[nH]c2c1 + hydrogen atom ([H]), 4.889
C-H: OCc1ccc2nc(Cc3c[c]ccc3)[nH]c2c1 + hydrogen atom ([H]), 4.889
C-H: OCc1ccc2nc(Cc3cc[c]cc3)[nH]c2c1 + hydrogen atom ([H]), 4.901
N-H: OCc1ccc2c(c1)[N]C(Cc1ccccc1)=N2 + hydrogen atom ([H]), 4.294
C-H: OCc1[c]c2[nH]c(Cc3ccccc3)nc2cc1 + hydrogen atom ([H]), 4.922